## Calculated electron affinities of radicals (gas phase, 298.15 K, ±2 kJ/mol)

| radical | anion | electron affinity (kJ/mol) |
| --- | --- | --- |
| C=C[C]1CC(C(=O)O)CCC1=O | C=C[C-]1CC(C(=O)O)CCC1=O | 193.3 |
| C=CC1C[C](C(=O)O)CCC1=O | C=CC1C[C-](C(=O)O)CCC1=O | 197.8 |
| C=CC1CC(C([O])=O)CCC1=O | C=CC1CC(C(=O)[O-])CCC1=O | 370.5 |
| C=CC1CC(C(=O)O)C[CH]C1=O | C=CC1CC(C(=O)O)C[CH-]C1=O | 194.4 |
| C=C[C]1CC(C(C)C)CCC1=O | C=C[C-]1CC(C(C)C)CCC1=O | 175.9 |
| C=CC1CC(C(C)C)C[CH]C1=O | C=CC1CC(C(C)C)C[CH-]C1=O | 171.8 |
| C=C[C]1CC(C(F)(F)F)CCC1=O | C=C[C-]1CC(C(F)(F)F)CCC1=O | 203.8 |
| C=CC1CC(C(F)(F)F)C[CH]C1=O | C=CC1CC(C(F)(F)F)C[CH-]C1=O | 203.5 |
| C=C[C]1CC(C)CCC1=O | C=C[C-]1CC(C)CCC1=O | 173.5 |
| C=CC1CC(C)C[CH]C1=O | C=CC1CC(C)C[CH-]C1=O | 163.0 |